Reaction enthalpies from bond strengths (calculated, isolated molecules, 298.15 K, bond dissociation enthalpies in kJ/mol, from a machine-learned potential, ±2 kJ/mol)

O=CC=CC(O)C=O + water, O → O=CC(O)O + acrolein, C=CC=O
Broken: C-C in O=CC=CC(O)C=O 341.3, O-H in water, O 496.4
Formed: C-O in O=CC(O)O 334.1, C-H in acrolein, C=CC=O 468.3
ΔH = 837.7 - 802.4 = 35.3 kJ/mol

O=C(O)CC(=O)OCO + water, O → hydrogen peroxide, OO + COC(=O)CC(=O)O
Broken: O-C in O=C(O)CC(=O)OCO 423.0, O-H in water, O 496.4
Formed: O-O in hydrogen peroxide, OO 209.5, C-H in COC(=O)CC(=O)O 420.7
ΔH = 919.4 - 630.2 = 289.2 kJ/mol

NCCC1CCC1 + hydrogen peroxide, OO → ethanolamine, NCCO + hydroxycyclobutane, OC1CCC1
Broken: C-C in NCCC1CCC1 377.4, O-O in hydrogen peroxide, OO 209.5
Formed: C-O in ethanolamine, NCCO 404.8, C-O in hydroxycyclobutane, OC1CCC1 408.9
ΔH = 586.9 - 813.7 = -226.8 kJ/mol

O=CC=CC=CF + hydrogen peroxide, OO → O=C(O)C=CC=CF + water, O
Broken: C-H in O=CC=CC=CF 379.0, O-O in hydrogen peroxide, OO 209.5
Formed: C-O in O=C(O)C=CC=CF 455.4, H-O in water, O 496.4
ΔH = 588.5 - 951.8 = -363.3 kJ/mol

CCC(C)N + hydrogen chloride, Cl → CC(N)CCl + methane, C
Broken: C-C in CCC(C)N 376.4, Cl-H in hydrogen chloride, Cl 431.1
Formed: C-Cl in CC(N)CCl 362.0, C-H in methane, C 438.0
ΔH = 807.5 - 800.0 = 7.5 kJ/mol

NC(CCO)C[N+](=O)[O-] + water, O → NC(CO)C[N+](=O)[O-] + methanol, CO
Broken: C-C in NC(CCO)C[N+](=O)[O-] 368.7, O-H in water, O 496.4
Formed: C-O in NC(CO)C[N+](=O)[O-] 405.9, C-H in methanol, CO 401.6
ΔH = 865.1 - 807.5 = 57.6 kJ/mol